Computed electron affinities of radicals (gas phase, 298.15 K, machine-learned potential, ±0.03 eV):

radical: anion; electron affinity (eV)
CS(=O)(=O)[C](O)N1CCC1N: CS(=O)(=O)[C-](O)N1CCC1N; 1.397
[CH2]S(=O)(=O)C(O)N1CCC1N: [CH2-]S(=O)(=O)C(O)N1CCC1N; 2.657
CS(=O)(=O)C([C](O)C(=O)Nc1cnccn1)c1ncn[nH]1: CS(=O)(=O)C(c1ncn[nH]1)[C-](O)C(=O)Nc1cnccn1; 2.703
CS(=O)(=O)[C](c1ncn[nH]1)C(O)C(=O)Nc1cnccn1: CS(=O)(=O)[C-](c1ncn[nH]1)C(O)C(=O)Nc1cnccn1; 3.220
[CH2]S(=O)(=O)C(c1ncn[nH]1)C(O)C(=O)Nc1cnccn1: [CH2-]S(=O)(=O)C(c1ncn[nH]1)C(O)C(=O)Nc1cnccn1; 3.221
CS(=O)(=O)C(c1ncn[nH]1)C([O])C(=O)Nc1cnccn1: CS(=O)(=O)C(c1ncn[nH]1)C([O-])C(=O)Nc1cnccn1; 3.809
CS(=O)(=O)C(c1ncn[nH]1)C(O)C(=O)[N]c1cnccn1: CS(=O)(=O)C(c1ncn[nH]1)C(O)C(=O)[N-]c1cnccn1; 4.057
CS(=O)(=O)C(C1=NC=N[N]1)C(O)C(=O)Nc1cnccn1: CS(=O)(=O)C(c1ncn[n-]1)C(O)C(=O)Nc1cnccn1; 4.533